A distorted molecule, calculated forces (nN, ±0.014) and positions (pm). Atoms in the order of the SMILES, hydrogens last

C/C(=C\CC#N)CN:

Energy above the relaxed shape: 1261 zJ

18
forces, positions
C -3.145 -0.189 9.253 105.6 101.9 97.8
C -4.783 10.965 -6.744 21.9 33.8 9.0
C -6.110 -21.879 -6.909 25.2 -75.6 -46.8
C 8.927 19.309 3.169 74.3 -217.4 9.0
C 14.398 5.126 -8.122 2.8 -316.7 44.6
N -26.940 -14.372 15.347 -81.6 -351.4 94.4
C 7.173 14.446 10.787 -60.4 120.1 -92.3
N 0.217 -7.471 1.524 -152.3 213.0 -6.7
H 2.874 -1.527 -2.547 35.8 168.4 167.7
H 1.678 1.342 -1.197 188.4 152.3 59.3
H 1.391 1.295 0.638 133.6 17.2 162.9
H 3.121 4.665 3.744 -54.4 -130.4 -141.2
H 8.884 -3.343 -9.573 131.8 -248.7 -57.9
H -1.307 -3.632 -0.035 146.4 -162.9 81.6
H -4.287 -4.896 -8.212 -98.2 96.0 -176.7
H -0.104 -3.623 -0.237 5.7 214.9 -120.1
H -0.939 3.264 0.581 -213.0 131.3 19.0
H -1.047 0.522 -1.471 -201.8 281.7 -57.7